Conformers, computed (gas phase, atoms numbered as in the SMILES, hydrogens last, from a machine-learned potential, ±0.4 kJ/mol):

CC(=O)CCCOO

| conformer | shape | relative energy (kJ/mol) |
| --- | --- | --- |
| 1 | C1-C2-C4-C5 159°; C2-C4-C5-C6 -78°; C4-C5-C6-O7 55°; C5-C6-O7-O8 72°; C6-O7-O8-H18 -93°; hydrogen bond O8-H···O3 1.87 Å | 0.0 |
| 2 | C1-C2-C4-C5 -172°; C2-C4-C5-C6 69°; C4-C5-C6-O7 53°; C5-C6-O7-O8 64°; C6-O7-O8-H18 116° | 13.4 |
| 3 | C1-C2-C4-C5 174°; C2-C4-C5-C6 177°; C4-C5-C6-O7 54°; C5-C6-O7-O8 64°; C6-O7-O8-H18 117° | 17.6 |
| 4 | C1-C2-C4-C5 -171°; C2-C4-C5-C6 70°; C4-C5-C6-O7 63°; C5-C6-O7-O8 176°; C6-O7-O8-H18 108° | 18.1 |
| 5 | C1-C2-C4-C5 -177°; C2-C4-C5-C6 -176°; C4-C5-C6-O7 -62°; C5-C6-O7-O8 176°; C6-O7-O8-H18 114° | 18.5 |

CC(=O)OCCOO

| conformer | shape | relative energy (kJ/mol) |
| --- | --- | --- |
| 1 | C1-C2-O4-C5 -179°; C2-O4-C5-C6 92°; O4-C5-C6-O7 -60°; C5-C6-O7-O8 -68°; C6-O7-O8-H16 94°; hydrogen bond O8-H···O3 1.89 Å | 0.0 |
| 2 | C1-C2-O4-C5 176°; C2-O4-C5-C6 97°; O4-C5-C6-O7 -92°; C5-C6-O7-O8 76°; C6-O7-O8-H16 -94°; hydrogen bond O8-H···O3 1.96 Å | 14.7 |
| 3 | C1-C2-O4-C5 179°; C2-O4-C5-C6 -79°; O4-C5-C6-O7 -58°; C5-C6-O7-O8 -68°; C6-O7-O8-H16 124° | 18.1 |
| 4 | C1-C2-O4-C5 177°; C2-O4-C5-C6 -80°; O4-C5-C6-O7 -65°; C5-C6-O7-O8 82°; C6-O7-O8-H16 -87° | 20.2 |
| 5 | C1-C2-O4-C5 179°; C2-O4-C5-C6 177°; O4-C5-C6-O7 -66°; C5-C6-O7-O8 -71°; C6-O7-O8-H16 124° | 20.5 |